# Computed bonds broken and formed (gas phase, 298.15 K, bond dissociation enthalpies in kJ/mol, machine-learned potential, ±2 kJ/mol)

CSCC(=O)C=C(O)N(C)C + chlorine, ClCl → hydrogen chloride, Cl + CN(C)C(O)=CC(=O)CSCCl: ΔH -117.8 kJ/mol
  broken: H-C in CSCC(=O)C=C(O)N(C)C 393.9, Cl-Cl in chlorine, ClCl 242.0
  formed: H-Cl in hydrogen chloride, Cl 431.1, C-Cl in CN(C)C(O)=CC(=O)CSCCl 322.6

OCc1cccnn1 + water, O → OCO + c1ccnnc1: ΔH 42.3 kJ/mol
  broken: C-C in OCc1cccnn1 413.6, O-H in water, O 496.4
  formed: C-O in OCO 412.8, C-H in c1ccnnc1 454.9

CN(C)N1CCN(S(C)(=O)=O)CC1 + chloromethane, CCl → dimethyl sulfone, CS(C)(=O)=O + CN(C)N1CCN(Cl)CC1: ΔH 104.5 kJ/mol
  broken: S-N in CN(C)N1CCN(S(C)(=O)=O)CC1 306.1, C-Cl in chloromethane, CCl 349.7
  formed: S-C in dimethyl sulfone, CS(C)(=O)=O 302.3, N-Cl in CN(C)N1CCN(Cl)CC1 249.0

COC(CCl)OC + hydrogen fluoride, F → COC(F)OC + chloromethane, CCl: ΔH 5.3 kJ/mol
  broken: C-C in COC(CCl)OC 361.2, F-H in hydrogen fluoride, F 570.3
  formed: C-F in COC(F)OC 511.4, C-H in chloromethane, CCl 414.8

Cc1cc(CO)nc(-c2ccccc2)n1 + chloromethane, CCl → methane, C + Cc1nc(-c2ccccc2)nc(CO)c1Cl: ΔH -18.8 kJ/mol
  broken: H-C in Cc1cc(CO)nc(-c2ccccc2)n1 479.4, C-Cl in chloromethane, CCl 349.7
  formed: H-C in methane, C 438.0, C-Cl in Cc1nc(-c2ccccc2)nc(CO)c1Cl 409.9

CC1CCC(C(F)(F)F)C1 + ammonia, N → NF + CC1CCC(C(F)F)C1: ΔH 270.1 kJ/mol
  broken: F-C in CC1CCC(C(F)(F)F)C1 535.9, N-H in ammonia, N 448.6
  formed: F-N in NF 291.8, C-H in CC1CCC(C(F)F)C1 422.6